# Computed enthalpies of homolysis of Cc1cc(C(=O)O)nc(C(C)(C)C)c1Cl (isolated molecules, 298.15 K, machine-learned potential, ±0.03 eV)

bond: radicals formed; enthalpy of homolysis (eV)
C-C: C[C](C)c1nc(C(=O)O)cc(C)c1Cl + [CH3]; 3.332
C-H: [CH2]c1cc(C(=O)O)nc(C(C)(C)C)c1Cl + [H]; 3.982
C-Cl: Cc1[c]c(C(C)(C)C)nc(C(=O)O)c1 + [Cl]; 3.998
C-C: Cc1cc(C(=O)O)n[c]c1Cl + C[C](C)C; 4.144
C-H: [CH2]C(C)(C)c1nc(C(=O)O)cc(C)c1Cl + [H]; 4.375
C-C: Cc1c[c]nc(C(C)(C)C)c1Cl + O=[C]O; 4.456
C-C: [CH3] + CC(C)(C)c1nc(C(=O)O)c[c]c1Cl; 4.607
O-H: Cc1cc(C([O])=O)nc(C(C)(C)C)c1Cl + [H]; 4.875
C-O: Cc1cc([C]=O)nc(C(C)(C)C)c1Cl + [OH]; 4.895
C-H: Cc1[c]c(C(=O)O)nc(C(C)(C)C)c1Cl + [H]; 5.015